# Conformers of CCNC(=S)NOC(C)=O, calculated (gas phase, atoms numbered as in the SMILES, hydrogens last, ±0.4 kJ/mol)

conformer  shape                                                                                                                     energy above the lowest (kJ/mol)
1          C1-C2-N3-C4 83°; C2-N3-C4-S5 3°; N3-C4-N6-O7 -24°; C4-N6-O7-C8 -125°; N6-O7-C8-C9 -176°; hydrogen bond N6-H···O10 2.03 Å  0.0
2          C1-C2-N3-C4 84°; C2-N3-C4-S5 4°; N3-C4-N6-O7 -24°; C4-N6-O7-C8 -120°; N6-O7-C8-C9 -179°; hydrogen bond N6-H···O10 2.04 Å  0.0
3          C1-C2-N3-C4 85°; C2-N3-C4-S5 1°; N3-C4-N6-O7 23°; C4-N6-O7-C8 122°; N6-O7-C8-C9 179°; hydrogen bond N6-H···O10 2.04 Å     0.6
4          C1-C2-N3-C4 177°; C2-N3-C4-S5 -2°; N3-C4-N6-O7 23°; C4-N6-O7-C8 117°; N6-O7-C8-C9 180°; hydrogen bond N6-H···O10 2.05 Å   1.3
5          C1-C2-N3-C4 85°; C2-N3-C4-S5 3°; N3-C4-N6-O7 22°; C4-N6-O7-C8 -119°; N6-O7-C8-C9 -4°                                      9.3